## Enthalpies of homolysis, calculated (gas phase, 298.15 K, ±0.02 eV)

### Fc1cc(C(F)(F)F)on1

{"bond": "C-F", "radicals_formed": "[F] + FC(F)(F)c1c[c]no1", "enthalpy_of_homolysis_ev": 5.515}
{"bond": "C-F", "radicals_formed": "F[C](F)c1cc(F)no1 + [F]", "enthalpy_of_homolysis_ev": 5.443}
{"bond": "C-H", "radicals_formed": "Fc1[c]c(C(F)(F)F)on1 + [H]", "enthalpy_of_homolysis_ev": 5.380}
{"bond": "C-C", "radicals_formed": "Fc1c[c]on1 + F[C](F)F", "enthalpy_of_homolysis_ev": 4.806}

### Fc1cc(S)no1

{"bond": "C-F", "radicals_formed": "[F] + Sc1c[c]on1", "enthalpy_of_homolysis_ev": 5.595}
{"bond": "C-H", "radicals_formed": "Fc1[c]c(S)no1 + [H]", "enthalpy_of_homolysis_ev": 5.354}
{"bond": "C-S", "radicals_formed": "Fc1c[c]no1 + [SH]", "enthalpy_of_homolysis_ev": 3.975}
{"bond": "S-H", "radicals_formed": "Fc1cc([S])no1 + [H]", "enthalpy_of_homolysis_ev": 3.685}